Computed conformers (isolated molecules, atoms numbered as in the SMILES, hydrogens last, from a machine-learned potential, ±0.1 kcal/mol)

**CN(C)c1cccc2cc([N+](=O)[O-])[nH]c12**

| conformer | shape | relative energy (kcal/mol) |
| --- | --- | --- |
| 1 | C1-N2-C4-C5 -17°; C9-C10-N11-O12 179° | 0.00 |
| 2 | C1-N2-C4-C5 63°; C9-C10-N11-O12 -180° | 1.61 |
| 3 | C1-N2-C4-C5 -72°; C9-C10-N11-O12 -180° | 4.12 |
| 4 | C1-N2-C4-C5 96°; C9-C10-N11-O12 -180° | 4.35 |

**COC(=O)c1cc2cccc(C(=O)O)c2[nH]1**

| conformer | shape | relative energy (kcal/mol) |
| --- | --- | --- |
| 1 | C1-O2-C3-O4 0°; O2-C3-C5-C6 0°; C10-C11-C12-O13 -180°; C11-C12-O14-H24 180°; hydrogen bond N16-H···O13 2.22 Å | 0.00 |
| 2 | C1-O2-C3-O4 0°; O2-C3-C5-C6 180°; C10-C11-C12-O13 -180°; C11-C12-O14-H24 180°; hydrogen bond N16-H···O13 2.20 Å | 0.56 |
| 3 | C1-O2-C3-O4 0°; O2-C3-C5-C6 0°; C10-C11-C12-O13 0°; C11-C12-O14-H24 180° | 1.43 |
| 4 | C1-O2-C3-O4 0°; O2-C3-C5-C6 180°; C10-C11-C12-O13 0°; C11-C12-O14-H24 180° | 2.41 |

**COC(=O)c1cc2cccc(C(C)=O)c2[nH]1**

| conformer | shape | relative energy (kcal/mol) |
| --- | --- | --- |
| 1 | C1-O2-C3-O4 0°; O2-C3-C5-C6 0°; C10-C11-C12-C13 0°; hydrogen bond N16-H···O14 2.17 Å | 0.00 |
| 2 | C1-O2-C3-O4 1°; O2-C3-C5-C6 -179°; C10-C11-C12-C13 0°; hydrogen bond N16-H···O14 2.15 Å | 0.47 |

**COC(=O)c1cc2cccc(C(C)C)c2[nH]1**

| conformer | shape | relative energy (kcal/mol) |
| --- | --- | --- |
| 1 | C1-O2-C3-O4 0°; O2-C3-C5-C6 -1°; C10-C11-C12-C13 104° | 0.00 |
| 2 | C1-O2-C3-O4 0°; O2-C3-C5-C6 0°; C10-C11-C12-C13 -117° | 0.50 |
| 3 | C1-O2-C3-O4 0°; O2-C3-C5-C6 0°; C10-C11-C12-C13 -62° | 0.63 |
| 4 | C1-O2-C3-O4 0°; O2-C3-C5-C6 -180°; C10-C11-C12-C13 -117° | 1.72 |
| 5 | C1-O2-C3-O4 0°; O2-C3-C5-C6 180°; C10-C11-C12-C13 62° | 1.87 |